Computed vibrations (gas phase, harmonic)

C[C@H]1CCC[C@H]1C(=O)[C@H]1CC[C@@H]2CCCC[C@H]21, C16H26O:

Frequencies (harmonic, cm-1): 23, 32, 48, 62, 107, 147, 160, 185, 199, 204, 239, 250, 297, 324, 327, 337, 371, 424, 445, 476, 502, 533, 575, 623, 662, 673, 760, 773, 793, 819, 837, 858, 859, 884, 899, 904, 914, 926, 929, 954, 960, 984, 991, 1003, 1030, 1049, 1053, 1070, 1072, 1082, 1112, 1112, 1121, 1138, 1142, 1154, 1173, 1197, 1207, 1216, 1227, 1232, 1234, 1259, 1279, 1280, 1298, 1308, 1314, 1321, 1325, 1328, 1335, 1342, 1348, 1353, 1371, 1376, 1381, 1388, 1392, 1401, 1408, 1412, 1418, 1484, 1488, 1491, 1493, 1495, 1500, 1504, 1507, 1508, 1517, 1520, 1753, 2981, 2992, 3005, 3015, 3017, 3020, 3023, 3033, 3036, 3048, 3054, 3057, 3059, 3065, 3068, 3068, 3071, 3074, 3079, 3094, 3094, 3100, 3105, 3118, 3120, 3137
Zero-point energy: 1036.7 kJ/mol
Entropy at 298.15 K (vibrations below 60 cm^-1 counted as 60): 533.1 J/(mol K)
Rotational constants (GHz): 0.863, 0.308, 0.263

C[C@H]1CCC[C@H]1C(=O)[C@@H]1CC[C@@H]2CCCC[C@H]21, C16H26O:

Frequencies (harmonic, cm-1): 25, 30, 36, 55, 107, 130, 145, 171, 185, 206, 242, 263, 300, 322, 333, 354, 369, 403, 427, 474, 482, 558, 601, 623, 631, 697, 751, 768, 805, 814, 834, 849, 856, 875, 892, 910, 913, 942, 947, 958, 964, 991, 998, 1022, 1033, 1042, 1055, 1068, 1073, 1082, 1092, 1098, 1117, 1122, 1136, 1162, 1169, 1197, 1212, 1220, 1226, 1231, 1254, 1264, 1275, 1283, 1293, 1297, 1313, 1318, 1322, 1328, 1334, 1339, 1348, 1350, 1365, 1375, 1378, 1379, 1387, 1401, 1403, 1415, 1422, 1487, 1490, 1492, 1492, 1493, 1496, 1505, 1506, 1510, 1511, 1524, 1758, 2972, 2992, 3008, 3014, 3018, 3023, 3025, 3033, 3035, 3037, 3041, 3057, 3060, 3061, 3063, 3069, 3071, 3076, 3080, 3090, 3096, 3103, 3107, 3114, 3120, 3124
Zero-point energy: 1035.9 kJ/mol
Entropy at 298.15 K (vibrations below 60 cm^-1 counted as 60): 536.7 J/(mol K)
Rotational constants (GHz): 0.943, 0.260, 0.230